Geometry, calculated (gas phase, Å, at the energy minimum):

29
C15H11NO2
O 0.079 1.854 -3.072
H -2.035 -2.378 3.718
C 2.111 0.563 -2.766
C -0.778 -0.492 1.181
C -2.015 -1.752 2.838
N -5.463 -2.285 3.147
C 2.920 0.921 -0.417
C -3.211 -1.414 2.203
H 3.855 1.284 -0.823
C 0.508 -0.009 0.634
H 1.387 0.386 2.556
H -4.123 -0.346 0.580
C 2.736 0.864 0.961
C -1.984 -0.158 0.557
H 1.989 -0.428 -3.211
H 3.120 0.887 -3.015
O 1.588 1.761 -4.723
H -0.078 -0.281 -1.410
C 0.708 0.047 -0.744
H 0.114 -1.575 2.807
H 0.905 2.301 -5.140
C -0.812 -1.292 2.327
H -1.974 0.481 -0.315
C 1.537 0.403 1.485
C -4.458 -1.893 2.725
C 1.907 0.512 -1.279
C -3.193 -0.613 1.060
H 3.524 1.191 1.624
C 1.135 1.462 -3.488
SMILES: N#Cc1ccc(-c2cccc(CC(=O)O)c2)cc1